Computed bond lengths and angles (isolated molecules, atoms numbered as in the SMILES, hydrogens last):

**CS(=O)(=O)C[C@H](C(=O)O)c1ccc(N)cc1**

| bond | length (Å) |
| --- | --- |
| C1-S2 | 1.766 |
| S2=O3 | 1.436 |
| S2=O4 | 1.434 |
| S2-C5 | 1.785 |
| C5-C6 | 1.526 |
| C6-C7 | 1.512 |
| C7=O8 | 1.204 |
| C7-O9 | 1.344 |
| C6-C10 | 1.515 |
| C10:C11 | 1.392 |
| C11:C12 | 1.388 |
| C12:C13 | 1.397 |
| C13-N14 | 1.393 |
| C13:C15 | 1.398 |
| C15:C16 | 1.387 |
| C16:C10 | 1.395 |

| angle | value (degrees) |
| --- | --- |
| C1-S2-O3 | 108.4 |
| C1-S2-O4 | 107.2 |
| C1-S2-C5 | 106.0 |
| O3-S2-O4 | 120.0 |
| O3-S2-C5 | 107.9 |
| O4-S2-C5 | 106.5 |
| S2-C5-C6 | 113.8 |
| C5-C6-C7 | 109.0 |
| C5-C6-C10 | 113.1 |
| C7-C6-C10 | 108.9 |
| C6-C7-O8 | 125.2 |
| C6-C7-O9 | 111.7 |
| O8-C7-O9 | 123.1 |
| C6-C10-C11 | 120.5 |

**NC(=O)c1cccc2cc(N)[nH]c12**

| bond | length (Å) |
| --- | --- |
| N1-C2 | 1.361 |
| C2=O3 | 1.226 |
| C2-C4 | 1.481 |
| C4:C5 | 1.397 |
| C5:C6 | 1.396 |
| C6:C7 | 1.390 |
| C7:C8 | 1.395 |
| C8:C9 | 1.434 |
| C9:C10 | 1.370 |
| C10-N11 | 1.389 |
| C10:N12 | 1.373 |
| N12:C13 | 1.369 |
| C13:C4 | 1.395 |
| C13:C8 | 1.416 |

| angle | value (degrees) |
| --- | --- |
| N1-C2-O3 | 121.0 |
| N1-C2-C4 | 117.3 |
| O3-C2-C4 | 121.7 |
| C2-C4-C5 | 124.7 |
| C2-C4-C13 | 118.6 |
| C5-C4-C13 | 116.7 |
| C4-C5-C6 | 121.3 |
| C5-C6-C7 | 121.3 |
| C6-C7-C8 | 119.1 |
| C7-C8-C9 | 134.6 |
| C7-C8-C13 | 118.6 |
| C9-C8-C13 | 106.8 |
| C8-C9-C10 | 106.5 |
| C9-C10-N11 | 130.9 |

**CC(C)(C)/C=C/C=N\C(=O)O**

| bond | length (Å) |
| --- | --- |
| C1-C2 | 1.524 |
| C2-C3 | 1.532 |
| C2-C4 | 1.533 |
| C2-C5 | 1.502 |
| C5=C6 | 1.339 |
| C6-C7 | 1.455 |
| C7=N8 | 1.277 |
| N8-C9 | 1.393 |
| C9=O10 | 1.204 |
| C9-O11 | 1.345 |

| angle | value (degrees) |
| --- | --- |
| C1-C2-C3 | 109.7 |
| C1-C2-C4 | 109.7 |
| C1-C2-C5 | 112.4 |
| C3-C2-C4 | 109.0 |
| C3-C2-C5 | 108.1 |
| C4-C2-C5 | 107.9 |
| C2-C5-C6 | 127.1 |
| C5-C6-C7 | 120.5 |
| C6-C7-N8 | 127.1 |
| C7-N8-C9 | 119.5 |
| N8-C9-O10 | 125.7 |
| N8-C9-O11 | 110.6 |
| O10-C9-O11 | 123.6 |

**CC(C)(C)/C=C\C=N\C(=O)O**

| bond | length (Å) |
| --- | --- |
| C1-C2 | 1.535 |
| C2-C3 | 1.535 |
| C2-C4 | 1.524 |
| C2-C5 | 1.505 |
| C5=C6 | 1.346 |
| C6-C7 | 1.448 |
| C7=N8 | 1.285 |
| N8-C9 | 1.430 |
| C9=O10 | 1.198 |
| C9-O11 | 1.337 |

| angle | value (degrees) |
| --- | --- |
| C1-C2-C3 | 108.7 |
| C1-C2-C4 | 108.8 |
| C1-C2-C5 | 106.9 |
| C3-C2-C4 | 108.8 |
| C3-C2-C5 | 106.9 |
| C4-C2-C5 | 116.4 |
| C2-C5-C6 | 134.2 |
| C5-C6-C7 | 128.7 |
| C6-C7-N8 | 119.3 |
| C7-N8-C9 | 113.7 |
| N8-C9-O10 | 127.3 |
| N8-C9-O11 | 110.4 |
| O10-C9-O11 | 122.3 |

**C#C[C@H]1COCC[C@@H]2CCN[C@H]21**

| bond | length (Å) |
| --- | --- |
| C1#C2 | 1.206 |
| C2-C3 | 1.463 |
| C3-C4 | 1.543 |
| C4-O5 | 1.411 |
| O5-C6 | 1.421 |
| C6-C7 | 1.521 |
| C7-C8 | 1.521 |
| C8-C9 | 1.527 |
| C9-C10 | 1.519 |
| C10-N11 | 1.469 |
| N11-C12 | 1.474 |
| C12-C3 | 1.539 |
| C12-C8 | 1.536 |

| angle | value (degrees) |
| --- | --- |
| C1-C2-C3 | 178.5 |
| C2-C3-C4 | 108.6 |
| C2-C3-C12 | 112.2 |
| C4-C3-C12 | 111.7 |
| C3-C4-O5 | 113.5 |
| C4-O5-C6 | 113.7 |
| O5-C6-C7 | 114.0 |
| C6-C7-C8 | 113.8 |
| C7-C8-C9 | 114.5 |
| C7-C8-C12 | 112.2 |
| C9-C8-C12 | 102.4 |
| C8-C9-C10 | 102.3 |
| C9-C10-N11 | 103.0 |
| C10-N11-C12 | 108.4 |